Calculated geometry (isolated molecules, Å, at the energy minimum)

21
C6H10ClNO3
H 1.994 -0.000 1.050
H -0.627 -2.394 -2.153
H -1.708 3.752 1.347
C -1.626 2.706 1.624
H -1.191 -1.420 0.053
C -0.709 -0.799 -0.711
C 1.956 -1.624 -0.363
O -1.133 2.239 -0.686
H 0.479 -1.042 -2.486
H -1.033 2.590 2.525
H 2.623 -2.291 0.171
O -0.389 0.843 0.936
N 0.270 0.102 -0.112
C 0.038 -1.663 -1.705
O 1.063 -2.415 -1.058
C 1.268 -0.675 0.605
H -1.455 -0.201 -1.229
H -2.625 2.318 1.814
C -1.030 1.952 0.472
H 0.805 -1.286 1.391
Cl 3.029 -0.691 -1.485

Structure: CC(=O)ON1CCO[C@@H](Cl)C1

21
C6H10FNO3
C -1.668 0.590 -1.399
H 0.820 -1.883 0.135
O -1.774 1.677 -0.908
O -0.827 -0.381 -0.946
H 1.503 -1.989 2.447
N -0.161 -0.012 0.280
C 1.769 1.015 1.229
C -2.382 0.105 -2.628
C 1.029 0.757 -0.065
H -1.784 0.360 -3.501
H 0.714 1.699 -0.507
H 1.666 0.206 -0.769
C 1.091 -1.052 2.078
C 0.233 -1.291 0.848
O 2.158 -0.215 1.843
H -2.522 -0.971 -2.606
H -0.659 -1.844 1.129
F 0.295 -0.532 3.084
H 2.690 1.558 1.043
H -3.335 0.618 -2.699
H 1.141 1.586 1.913

Structure: CC(=O)ON1CCO[C@@H](F)C1